Isomers (calculated, isolated molecules, 298.15 K)

**C12H16 (±0.01 eV)**

isomer,relative enthalpy (eV)
CC[C@@H]1CC[C@H]1c1ccccc1,0.000
CC[C@@H]1CC[C@@H]1c1ccccc1,0.076

**C10H13NO (±0.01 eV)**

isomer,relative enthalpy (eV)
CCC/C(O)=C/c1ccncc1,0.000
CCC/C(O)=C\c1ccncc1,0.068

**C17H18N2O (±0.013 eV)**

isomer,relative enthalpy (eV)
COc1ccnc2c1[C@@H](/C=N/c1ccccc1)CCC2,0.000
COc1ccnc2c1[C@@H](/C=N\c1ccccc1)CCC2,0.086

**C8H9NOS (±0.009 eV)**

isomer,relative enthalpy (eV)
c1csc([C@@H]2N[C@H]2[C@@H]2CO2)c1,0.000
c1csc([C@@H]2N[C@@H]2[C@H]2CO2)c1,0.042
c1csc([C@@H]2N[C@@H]2[C@@H]2CO2)c1,0.055
c1csc([C@@H]2N[C@H]2[C@H]2CO2)c1,0.123

**C6H8F2O2S (±0.009 eV)**

isomer,relative enthalpy (eV)
C[S@@](=O)[C@@H](C=O)/C=C/C(F)F,0.000
C[S@@](=O)[C@H](C=O)/C=C/C(F)F,0.021
C[S@@](=O)[C@H](C=O)/C=C\C(F)F,0.043
C[S@@](=O)[C@@H](C=O)/C=C\C(F)F,0.069

**C12H7ClN4O4S (±0.014 eV)**

isomer,relative enthalpy (eV)
O=Cc1ncncc1/N=C/c1cc(Cl)c(S)c(O)c1[N+](=O)[O-],0.000
O=Cc1ncncc1/N=C\c1cc(Cl)c(S)c(O)c1[N+](=O)[O-],0.065

**C7H10ClN (±0.008 eV)**

isomer,relative enthalpy (eV)
C=CC/N=C/C=C/CCl,0.000
C=CC/N=C/C=C\CCl,0.092
C=CC/N=C\C=C\CCl,0.154
C=CC/N=C\C=C/CCl,0.249

**C13H14N6O3S (±0.04 eV)**

isomer,relative enthalpy (eV)
CCc1ncc2nc(SCNC(=O)c3nc[nH]n3)oc2c1OC,0.000
O=C(N[C@@H]1CC[C@H]1NS(=O)(=O)c1cccnc1)c1ncncn1,0.291
CN[C@@H](c1conc1C)[C@@H](C(N)=O)c1cc(O)nc2nnsc12,0.736
Cc1nsc2cc(C(=O)Nc3nnno3)c(OCC(C)C)nc12,0.763
O=C(Oc1ccc2c(c1)NCCCC2)n1nnc(S/C=N\O)n1,2.592
O=S(=O)(c1ncc(C#Cc2nnco2)[nH]1)[C@@H]1CC[C@@H]2NCN[C@@H]21,2.778